# Reaction thermochemistry, computed (gas phase, 298.15 K, ±3 kJ/mol)

| reaction | type | reaction enthalpy (kJ/mol) | Gibbs energy of reaction (kJ/mol) |
| --- | --- | --- | --- |
| CC(=O)NC1CC(=O)N(Cc2ccccc2)C1 + C = CC + O=CNC1CC(=O)N(Cc2ccccc2)C1 | exchange of groups with methane | 38 | 37 |
| CC(=O)NC1CC(=O)N(Cc2ccccc2)C1 + ClCl = CC(=O)NC1CC(=O)N(Cc2ccc(Cl)cc2)C1 + Cl | chlorination of the aromatic ring | -127 | -121 |
| CC(=O)NC1CC(=O)N(Cc2ccccc2)C1 + O[N+](=O)[O-] = CC(=O)NC1CC(=O)N(Cc2cccc([N+](=O)[O-])c2)C1 + O | nitration of the aromatic ring with nitric acid | -127 | -119 |
| CC(=O)NC1CC(=O)N(Cc2ccccc2)C1 + ClCl = CC(=O)NC1CC(=O)N(Cc2cccc(Cl)c2)C1 + Cl | chlorination of the aromatic ring | -123 | -119 |
| CC(=O)NC1CC(=O)N(Cc2ccccc2)C1 + ClCl = CC(=O)NC1(Cl)CC(=O)N(Cc2ccccc2)C1 + Cl | chlorination of a saturated carbon | -124 | -119 |
| CC(=O)NC1CC(=O)N(Cc2ccccc2)C1 + O[N+](=O)[O-] = CC(=O)NC1CC(=O)N(Cc2ccc([N+](=O)[O-])cc2)C1 + O | nitration of the aromatic ring with nitric acid | -125 | -119 |
| CC(=O)NC1CC(=O)N(Cc2ccccc2)C1 + O = CC(=O)O + NC1CC(=O)N(Cc2ccccc2)C1 | hydrolysis of the C(=O)-N bond | 24 | 18 |
| CC(=O)NC1CC(=O)N(Cc2ccccc2)C1 + ClCl = CC(=O)NC1CN(Cc2ccccc2)C(=O)C1Cl + Cl | chlorination of a saturated carbon | -116 | -112 |
| O=S(=O)(CC(F)(F)F)NCF + ClCl = O=S(=O)(CC(F)(F)F)NC(F)Cl + Cl | chlorination of a saturated carbon | -113 | -110 |
| O=S(=O)(CC(F)(F)F)NCF + C = CC(F)(F)F + CS(=O)(=O)NCF | exchange of groups with methane | -23 | -31 |
| O=S(=O)(CC(F)(F)F)NCF + C = CCS(=O)(=O)NCF + FC(F)F | exchange of groups with methane | 6 | -3 |
| O=S(=O)(CC(F)(F)F)NCF + ClCl = O=S(=O)(NCF)C(Cl)C(F)(F)F + Cl | chlorination of a saturated carbon | -80 | -77 |
| C=CC(C=C)OC(C)=N + BrBr = C=CC(OC(C)=N)C(Br)CBr | addition of bromine to the C=C bond | -128 | -78 |
| C=CC(C=C)OC(C)=N + Cl = C=CC(CCCl)OC(C)=N | addition of hydrogen chloride to the C=C bond | -69 | -23 |
| C=CC(C=C)OC(C)=N + Cl = C=CC(OC(C)=N)C(C)Cl | addition of hydrogen chloride to the C=C bond | -78 | -32 |
| C=CC(C=C)OC(C)=N + O = C=CC(CCO)OC(C)=N | addition of water to the C=C bond | -60 | -7 |
| C=CC(C=C)OC(C)=N + O = C=CC(OC(C)=N)C(C)O | addition of water to the C=C bond | -64 | -13 |
| C=CC(C=C)OC(C)=N + C=CC=C = C=CC(OC(C)=N)C1CC=CCC1 | Diels-Alder reaction with 1,3-butadiene | -170 | -107 |
| C=CC(C=C)OC(C)=N + C = C=CC(C=C)OC=N + CC | exchange of groups with methane | 37 | 34 |
| C=CC(C=C)OC(C)=N + [H][H] = C=CC(C=C)OC(C)N | hydrogenation of the C=N bond | -57 | -19 |
| CC(=O)NCCC(=O)O + ClCl = CC(=O)NC(Cl)CC(=O)O + Cl | chlorination of a saturated carbon | -126 | -122 |
| CC(=O)NCCC(=O)O + C = CCC(=O)O + CNC(C)=O | exchange of groups with methane | 27 | 12 |
| CC(=O)NCCC(=O)O + C = CC + O=CNCCC(=O)O | exchange of groups with methane | 37 | 37 |
| CC(=O)NCCC(=O)O + CO = COC(=O)CCNC(C)=O + O | esterification with methanol | -21 | -15 |
| CC(=O)NCCC(=O)O + ClCl = CC(=O)NCC(Cl)C(=O)O + Cl | chlorination of a saturated carbon | -105 | -103 |
| CC(=O)NCCC(=O)O + CN = CNC(=O)CCNC(C)=O + O | condensation of the acid with methylamine | -29 | -27 |
| CC(=O)NCCC(=O)O + O = CC(=O)O + NCCC(=O)O | hydrolysis of the C(=O)-N bond | 28 | 23 |
| CC(=O)NCCC(=O)O = CCNC(C)=O + O=C=O | loss of carbon dioxide | -19 | -65 |
| CC(C)c1ccc(C(C)(C)C)o1 + C = CC + CC(C)c1ccc(C(C)C)o1 | exchange of groups with methane | 22 | 18 |
| CC(C)c1ccc(C(C)(C)C)o1 + O[N+](=O)[O-] = CC(C)c1cc([N+](=O)[O-])c(C(C)(C)C)o1 + O | nitration of the aromatic ring with nitric acid | -111 | -103 |
| CC(C)c1ccc(C(C)(C)C)o1 + ClCl = CC(C)c1cc(Cl)c(C(C)(C)C)o1 + Cl | chlorination of the aromatic ring | -106 | -103 |
| CC(C)c1ccc(C(C)(C)C)o1 + ClCl = CC(C)(C)c1ccc(C(C)(C)Cl)o1 + Cl | chlorination of a saturated carbon | -129 | -125 |
| CC(C)c1ccc(C(C)(C)C)o1 + O[N+](=O)[O-] = CC(C)c1oc(C(C)(C)C)cc1[N+](=O)[O-] + O | nitration of the aromatic ring with nitric acid | -123 | -117 |
| CC(C)c1ccc(C(C)(C)C)o1 + C = CC(C)C + Cc1ccc(C(C)C)o1 | exchange of groups with methane | 20 | 10 |
| CC(C)c1ccc(C(C)(C)C)o1 + ClCl = CC(C)c1oc(C(C)(C)C)cc1Cl + Cl | chlorination of the aromatic ring | -114 | -113 |
| CC(C)c1ccc(C(C)(C)C)o1 + ClCl = CC(CCl)c1ccc(C(C)(C)C)o1 + Cl | chlorination of a saturated carbon | -119 | -117 |
| CS(=O)(=O)c1cccc(S(=O)(=O)NCN)c1 + O[N+](=O)[O-] = CS(=O)(=O)c1cc(S(=O)(=O)NCN)ccc1[N+](=O)[O-] + O | nitration of the aromatic ring with nitric acid | -89 | -82 |
| CS(=O)(=O)c1cccc(S(=O)(=O)NCN)c1 + ClCl = CS(=O)(=O)c1cccc(S(=O)(=O)NC(N)Cl)c1 + Cl | chlorination of a saturated carbon | -137 | -131 |
| CS(=O)(=O)c1cccc(S(=O)(=O)NCN)c1 + ClCl = NCNS(=O)(=O)c1cccc(S(=O)(=O)CCl)c1 + Cl | chlorination of a saturated carbon | -94 | -90 |
| CS(=O)(=O)c1cccc(S(=O)(=O)NCN)c1 + O[N+](=O)[O-] = CS(=O)(=O)c1ccc([N+](=O)[O-])c(S(=O)(=O)NCN)c1 + O | nitration of the aromatic ring with nitric acid | -96 | -89 |
| CS(=O)(=O)c1cccc(S(=O)(=O)NCN)c1 + ClCl = CS(=O)(=O)c1cccc(S(=O)(=O)NCN)c1Cl + Cl | chlorination of the aromatic ring | -93 | -89 |
| CS(=O)(=O)c1cccc(S(=O)(=O)NCN)c1 + ClCl = CS(=O)(=O)c1cc(S(=O)(=O)NCN)ccc1Cl + Cl | chlorination of the aromatic ring | -104 | -101 |
| CC#CC1C=CNC=C1 + Cl = CC#CC1C=CNC(Cl)C1 | addition of hydrogen chloride to the C=C bond | -62 | -15 |
| CC#CC1C=CNC=C1 + Br = CC#CC1C=CNCC1Br | addition of hydrogen bromide to the C=C bond | -51 | -4 |
| CC#CC1C=CNC=C1 + O = CC#CC1C=CNC(O)C1 | addition of water to the C=C bond | -50 | 0 |
| CC#CC1C=CNC=C1 + ClCl = CC#CC1(Cl)C=CNC=C1 + Cl | chlorination of a saturated carbon | -142 | -140 |
| CC#CC1C=CNC=C1 + Br = CC#CC1C=CNC(Br)C1 | addition of hydrogen bromide to the C=C bond | -72 | -25 |
| CC#CC1C=CNC=C1 + O = CC#CC1C=CNCC1O | addition of water to the C=C bond | -30 | 19 |
| CC#CC1C=CNC=C1 + [H][H] = CC=CC1C=CNC=C1 | hydrogenation of the C#C bond to C=C | -169 | -129 |
| CC#CC1C=CNC=C1 + BrBr = CC#CC1C=CNC(Br)C1Br | addition of bromine to the C=C bond | -115 | -65 |
| C=CCCc1cccc(C)c1 + O[N+](=O)[O-] = C=CCCc1cc(C)cc([N+](=O)[O-])c1 + O | nitration of the aromatic ring with nitric acid | -132 | -124 |
| C=CCCc1cccc(C)c1 + C = C=CCC + Cc1cccc(C)c1 | exchange of groups with methane | 12 | 2 |
| C=CCCc1cccc(C)c1 + Br = Cc1cccc(CCCCBr)c1 | addition of hydrogen bromide to the C=C bond | -73 | -23 |
| C=CCCc1cccc(C)c1 + ClCl = C=CCC(Cl)c1cccc(C)c1 + Cl | chlorination of a saturated carbon | -126 | -122 |
| C=CCCc1cccc(C)c1 + O = Cc1cccc(CCCCO)c1 | addition of water to the C=C bond | -35 | 13 |
| C=CCCc1cccc(C)c1 + Cl = Cc1cccc(CCCCCl)c1 | addition of hydrogen chloride to the C=C bond | -63 | -15 |
| C=CCCc1cccc(C)c1 + ClCl = C=CCCc1cc(C)ccc1Cl + Cl | chlorination of the aromatic ring | -126 | -123 |
| C=CCCc1cccc(C)c1 + [H][H] = CCCCc1cccc(C)c1 | hydrogenation of the C=C bond | -126 | -89 |